Heats of reaction, computed (gas phase, 298.15 K, ±0.6 kcal/mol)

reaction: type; heat of reaction (kcal/mol)
CC(=O)OC(Cl)CO + water (O) → acetic acid (CC(=O)O) + OCC(O)Cl: hydrolysis of the C(=O)-O bond; -1.5
CC(=O)OC(Cl)CO + methane (C) → ethane (CC) + O=COC(Cl)CO: exchange of groups with methane; 10.7
CC(=O)OC(Cl)CO + chlorine (ClCl) → O=C(CCl)OC(Cl)CO + hydrogen chloride (Cl): chlorination of a saturated carbon; -22.1
CC(=O)OC(Cl)CO → CC(=O)OC(Cl)C=O + hydrogen ([H][H]): loss of hydrogen from the alcohol; 23.9
CC(=O)OC(Cl)CO + methane (C) → CC(=O)OC(C)Cl + methanol (CO): exchange of groups with methane; 5.2
CC(=O)OC(Cl)CO → C=C(Cl)OC(C)=O + water (O): loss of water; 13.4
CC(=O)OC(Cl)CO → CC(=O)OC=CO + hydrogen chloride (Cl): loss of hydrogen chloride; 12.7
CC(=O)OC(Cl)CO + water (O) → CC(=O)OC(O)CO + hydrogen chloride (Cl): exchange of chlorine for hydroxyl; -3.5
CC(C)(C)COCBr + chlorine (ClCl) → CC(C)(C)COC(Cl)Br + hydrogen chloride (Cl): chlorination of a saturated carbon; -28.1
CC(C)(C)COCBr + hydrogen chloride (Cl) → CC(C)(C)COCCl + hydrogen bromide (Br): exchange of bromine for chlorine; 1.9
CC(C)(C)COCBr + ammonia (N) → CC(C)(C)COCN + hydrogen bromide (Br): exchange of bromine for amino; 1.8
CC(C)(C)COCBr + methane (C) → ethane (CC) + CC(C)COCBr: exchange of groups with methane; 5.4
CC(C)(C)COCBr + methane (C) → isobutane (CC(C)C) + CCOCBr: exchange of groups with methane; 5.3
CC(C)(C)COCBr + chlorine (ClCl) → CC(C)(CCl)COCBr + hydrogen chloride (Cl): chlorination of a saturated carbon; -28.2
[N-]=[N+]=NC=CC(=O)O → C=CN=[N+]=[N-] + carbon dioxide (O=C=O): loss of carbon dioxide; -3.9
[N-]=[N+]=NC=CC(=O)O + hydrogen bromide (Br) → [N-]=[N+]=NCC(Br)C(=O)O: addition of hydrogen bromide to the C=C bond; -8.4
[N-]=[N+]=NC=CC(=O)O + hydrogen chloride (Cl) → [N-]=[N+]=NCC(Cl)C(=O)O: addition of hydrogen chloride to the C=C bond; -4.8
[N-]=[N+]=NC=CC(=O)O + methane (C) → C=CN=[N+]=[N-] + acetic acid (CC(=O)O): exchange of groups with methane; 5.2
[N-]=[N+]=NC=CC(=O)O + hydrogen chloride (Cl) → [N-]=[N+]=NC(Cl)CC(=O)O: addition of hydrogen chloride to the C=C bond; -10.2
[N-]=[N+]=NC=CC(=O)O + acetylene (C#C) → O=C(O)C=Cn1ccnn1: addition of acetylene to the azide; -62.6
[N-]=[N+]=NC=CC(=O)O + 1,3-butadiene (C=CC=C) → [N-]=[N+]=NC1CC=CCC1C(=O)O: Diels-Alder reaction with 1,3-butadiene; -36.6
[N-]=[N+]=NC=CC(=O)O + water (O) → [N-]=[N+]=NC(O)CC(=O)O: addition of water to the C=C bond; -12.0